**Computed reaction enthalpies from bond strengths (isolated molecules, 298.15 K, bond dissociation enthalpies in kJ/mol, ±2 kJ/mol)**

CSC=C(C)CC#N + C -> CC + CSC=CCC#N; broken C-C in CSC=C(C)CC#N 429.7, C-H in C 438.0; formed C-C in CC 376.5, C-H in CSC=CCC#N 463.0; ΔH 867.7 - 839.5 = 28.2 kJ/mol

CN=CCc1ccc([N+](=O)[O-])cc1 + CCl -> C + CN=C(Cl)Cc1ccc([N+](=O)[O-])cc1; broken H-C in CN=CCc1ccc([N+](=O)[O-])cc1 407.2, C-Cl in CCl 349.7; formed H-C in C 438.0, C-Cl in CN=C(Cl)Cc1ccc([N+](=O)[O-])cc1 365.5; ΔH 756.9 - 803.5 = -46.6 kJ/mol